## Computed bonds broken and formed (gas phase, 298.15 K, bond dissociation enthalpies in kcal/mol, ±0.6 kcal/mol)

CCOC(C)OC1CC1(F)Sc1ncn[nH]1 + [H][H] (hydrogen) -> C (methane) + COC(C)OC1CC1(F)Sc1ncn[nH]1
Broken: C-C in CCOC(C)OC1CC1(F)Sc1ncn[nH]1 91.3, H-H in [H][H] (hydrogen) 104.1
Formed: C-H in C (methane) 104.7, C-H in COC(C)OC1CC1(F)Sc1ncn[nH]1 99.4
ΔH = 195.4 - 204.1 = -8.7 kcal/mol